Computed reaction enthalpies from bond strengths (gas phase, 298.15 K, bond dissociation enthalpies in kJ/mol, ±2 kJ/mol)

CC(=O)NC1CCCC(S)O1 + OO → OC1CCCC(S)O1 + CC(=O)NO: ΔH -97.4 kJ/mol
  broken: C-N in CC(=O)NC1CCCC(S)O1 405.0, O-O in OO 209.5
  formed: C-O in OC1CCCC(S)O1 417.8, N-O in CC(=O)NO 294.1

CC(=O)NC1CCCC(c2ccccc2)O1 + Cl → CC(=O)NC1(Cl)CCCC(c2ccccc2)O1 + [H][H]: ΔH 47.7 kJ/mol
  broken: C-H in CC(=O)NC1CCCC(c2ccccc2)O1 392.1, Cl-H in Cl 431.1
  formed: C-Cl in CC(=O)NC1(Cl)CCCC(c2ccccc2)O1 340.1, H-H in [H][H] 435.4

CC(=O)OC1CCCC(Br)O1 + [H][H] → BrC1CCCCO1 + CC(=O)O: ΔH -54.4 kJ/mol
  broken: C-O in CC(=O)OC1CCCC(Br)O1 376.8, H-H in [H][H] 435.4
  formed: C-H in BrC1CCCCO1 409.3, O-H in CC(=O)O 457.3